**Bonds broken and formed, computed (isolated molecules, 298.15 K, bond dissociation enthalpies in kcal/mol, ±0.5 kcal/mol)**

CCC=C(O)CN + bromine (BrBr) → CCC=C(O)CBr + NBr
Broken: C-N in CCC=C(O)CN 74.9, Br-Br in bromine (BrBr) 46.0
Formed: C-Br in CCC=C(O)CBr 57.7, N-Br in NBr 52.1
ΔH = 120.9 - 109.8 = 11.1 kcal/mol

NC(=O)CC(O)=CCO + chlorine (ClCl) → OCCl + NC(=O)CC(O)=CCl
Broken: C-C in NC(=O)CC(O)=CCO 102.7, Cl-Cl in chlorine (ClCl) 57.8
Formed: C-Cl in OCCl 83.2, C-Cl in NC(=O)CC(O)=CCl 98.4
ΔH = 160.5 - 181.6 = -21.1 kcal/mol

NCC(O)=CCCO + chloromethane (CCl) → ethylamine (CCN) + OCCC=C(O)Cl
Broken: C-C in NCC(O)=CCCO 95.4, C-Cl in chloromethane (CCl) 83.6
Formed: C-C in ethylamine (CCN) 82.5, C-Cl in OCCC=C(O)Cl 91.4
ΔH = 179.0 - 173.9 = 5.1 kcal/mol

O=CC=C(O)CC(=O)O + water (O) → O=C(O)CC(O)=CO + formaldehyde (C=O)
Broken: C-C in O=CC=C(O)CC(=O)O 108.0, O-H in water (O) 118.6
Formed: C-O in O=C(O)CC(O)=CO 112.7, C-H in formaldehyde (C=O) 88.1
ΔH = 226.6 - 200.8 = 25.8 kcal/mol

OC(=CC1CCC1)CS + hydrogen peroxide (OO) → hydroxycyclobutane (OC1CCC1) + OC=C(O)CS
Broken: C-C in OC(=CC1CCC1)CS 105.1, O-O in hydrogen peroxide (OO) 50.1
Formed: C-O in hydroxycyclobutane (OC1CCC1) 97.7, C-O in OC=C(O)CS 111.4
ΔH = 155.2 - 209.1 = -53.9 kcal/mol